## Deprotonation enthalpies, calculated (gas phase, 298.15 K, ±0.02 eV)

### C=NC(C)=O

ion formed      atom  deprotonation enthalpy (eV)
C=NC([CH2-])=O  C     15.715

### NC(=O)c1nc(F)co1

ion formed            atom  deprotonation enthalpy (eV)
[NH-]C(=O)c1nc(F)co1  N     15.220

### C=COC(C=C)C=O

ion formed        atom  deprotonation enthalpy (eV)
C=CO[C-](C=C)C=O  C     14.945

### O=CC1CCCC(F)N1

ion formed         atom  deprotonation enthalpy (eV)
O=C[C-]1CCCC(F)N1  C     15.561